Computed bond dissociation enthalpies of NCc1ccc2c(C(F)(F)F)c[nH]c2c1 (isolated molecules, 298.15 K, ±3 kJ/mol)

bond: radicals formed, bond dissociation enthalpy (kJ/mol)
C-N: amino radical ([NH2]) + [CH2]c1ccc2c(C(F)(F)F)c[nH]c2c1, 306
C-C: [CH2]N + FC(F)(F)c1c[nH]c2c[c]ccc12, 401
C-C: NCc1ccc2[c]c[nH]c2c1 + F[C](F)F, 499
C-F: NCc1ccc2c([C](F)F)c[nH]c2c1 + fluorine atom ([F]), 508
N-H: [NH]Cc1ccc2c(C(F)(F)F)c[nH]c2c1 + hydrogen atom ([H]), 417
C-H: N[CH]c1ccc2c(C(F)(F)F)c[nH]c2c1 + hydrogen atom ([H]), 335
C-H: NCc1[c]cc2c(C(F)(F)F)c[nH]c2c1 + hydrogen atom ([H]), 473
C-H: NCc1c[c]c2c(C(F)(F)F)c[nH]c2c1 + hydrogen atom ([H]), 477
C-H: NCc1ccc2c(C(F)(F)F)[c][nH]c2c1 + hydrogen atom ([H]), 505
N-H: NCc1ccc2c(c1)[N]C=C2C(F)(F)F + hydrogen atom ([H]), 397
C-H: NCc1[c]c2[nH]cc(C(F)(F)F)c2cc1 + hydrogen atom ([H]), 477